**Enthalpies of isomers, computed (gas phase, 298.15 K)**

**C5H8N2O3 (±0.009 eV)**

isomer	ΔH relative to the lowest isomer listed (eV)
NC(=O)/C(C[C@H]1CO1)=N/O	0.000
NC(=O)/C(C[C@H]1CO1)=N\O	0.022

**C6H10BrN (±0.008 eV)**

isomer	ΔH relative to the lowest isomer listed (eV)
Br/C=N\CC1CCC1	0.000
Br/C=N/CC1CCC1	0.157

**C10H7NO2S (±0.03 eV)**

isomer	ΔH relative to the lowest isomer listed (eV)
CSC(=O)C(=O)c1ccc(C#N)cc1	0.000
O=[N+]([O-])c1ccc2cccc(S)c2c1	1.958
O=[N+]([O-])c1cccc2ccc(S)cc12	2.083

**C11H9FN2O2 (±0.03 eV)**

isomer	ΔH relative to the lowest isomer listed (eV)
O=C(O)Cc1cc(-c2ccc(F)cc2)[nH]n1	0.000
Oc1ccc(F)c([C@H](O)c2cncnc2)c1	0.737
CC(=O)Nc1cc(-c2ccc(F)cc2)no1	1.039

**C10H12OS2 (±0.02 eV)**

isomer	ΔH relative to the lowest isomer listed (eV)
CC(=O)CSSCc1ccccc1	0.000
CSCC(=O)c1cccc(SC)c1	0.298
CSc1cccc(C(C)=O)c1SC	0.348
O=CCSSCCc1ccccc1	0.354
CS[C@H]1CC[C@@H](c2cccs2)C1=O	0.370
CSCOC(=S)Cc1ccccc1	0.662
C=CCSSCOc1ccccc1	1.079
c1ccc(CSSC[C@H]2CO2)cc1	1.271
C=C(C)COC(=S)Cc1cccs1	1.297
C=C(C)CC(=S)OCc1cccs1	1.308
C=CCCC(=S)OCc1cccs1	1.414
S=C(CC1CC1)OCc1cccs1	1.709

**C5H7ClO2 (±0.016 eV)**

isomer	ΔH relative to the lowest isomer listed (eV)
C[C@H](O)/C=C/C(=O)Cl	0.000
O=CC[C@H](C=O)CCl	0.119
O=C(/C=C/CO)CCl	0.513
CC#CCC(O)(O)Cl	0.821
C#CCCC(O)(O)Cl	0.941
C#CCC(O)(O)CCl	1.077
C=C[C@H](Cl)O/C=C\O	1.261
C=C(O)CO/C=C\Cl	1.271
O/C(=C\Cl)C[C@H]1CO1	1.291
C#CC(O)(O)CCCl	1.297
COC(=C=O)CCCl	1.450
C#C[C@H](O)[C@H](O)CCl	1.538

**C7H12 (±0.007 eV)**

isomer	ΔH relative to the lowest isomer listed (eV)
C=C(C)/C(C)=C/C	0.000
C=C(C)/C(C)=C\C	0.087

**C7H8O3 (±0.009 eV)**

isomer	ΔH relative to the lowest isomer listed (eV)
CC(=O)CC(=O)/C=C/C=O	0.000
CC(=O)CC(=O)/C=C\C=O	0.132